Proton affinities, computed (isolated molecules, 298.15 K, ±0.6 kcal/mol):

CC(=O)OCOC(=O)C(N)C1CC1:

ion formed: atom | proton affinity (kcal/mol)
CC(=O)OCOC(=O)C([NH3+])C1CC1: N | 225.9
CC(=O)OCOC(=[OH+])C(N)C1CC1: O | 213.9
CC(=[OH+])OCOC(=O)C(N)C1CC1: O | 205.5

O=CC(C=CC1CC1)C(F)(F)F:

[OH+]=CC(C=CC1CC1)C(F)(F)F: O | 188.7